Geometry (computed, isolated molecules, Å, at the energy minimum)

41
C16H22N2O
H 1.40 -4.75 -0.03
C -0.17 4.50 -1.73
H 1.64 3.57 -2.40
C -1.90 2.95 -1.02
H -1.92 -4.00 3.38
N -1.06 -4.22 2.90
H -1.49 -2.94 1.32
H 0.00 6.23 -2.99
H 0.85 1.27 -2.01
C 0.20 2.11 -1.80
H -3.17 -0.45 -0.59
O -2.93 0.44 -0.83
H -2.10 5.08 -1.00
H 2.89 -1.90 1.65
H -0.35 -4.37 3.61
C 2.34 -2.91 -0.24
H -2.90 2.78 -0.63
C -1.52 0.44 -1.05
H 2.34 -2.53 -1.26
H -0.70 -0.96 2.70
C 0.66 -3.32 1.25
C 2.25 -1.72 0.79
C -1.08 1.87 -1.30
C -0.03 -1.80 2.51
C -0.04 -1.23 0.05
H -0.13 6.60 -1.28
C 0.30 5.90 -1.99
H 0.60 -1.98 3.38
H 2.54 -0.77 0.33
C 0.65 3.40 -2.01
H 1.36 -3.64 2.05
C -0.67 -3.16 2.00
H 1.38 5.97 -1.93
C -0.80 -0.14 0.13
C -1.45 4.25 -1.23
C 0.77 -1.82 1.18
H 3.26 -3.47 -0.08
N 1.12 -3.78 -0.04
H -0.93 0.40 1.07
H 0.06 -1.72 -0.91
H -1.28 -0.15 -1.93

Structure: Cc1ccc([C@H](O)/C=C/[C@]23CCN[C@@H]2[C@@H](N)C3)cc1

41
C16H22N2O
H -3.10 2.91 -0.75
H 3.83 -4.69 0.27
H -1.45 -3.77 1.17
H 3.29 -2.43 1.43
C 0.27 2.40 -2.27
C -1.53 4.44 -0.97
H 0.47 4.96 -1.10
C -1.07 2.11 -0.54
C 2.25 -2.73 1.37
C 0.24 2.93 -0.80
H 2.63 -5.98 0.41
H 3.45 -5.38 1.84
H 0.12 3.20 -2.99
H 1.12 2.65 -0.22
H -0.81 0.50 -2.06
H 0.33 -5.44 0.79
H -1.44 -0.67 -0.44
N 1.39 1.59 -2.70
H -1.69 4.41 -2.06
C 1.25 -1.79 1.58
C -0.41 -3.48 1.22
C 3.02 -5.08 0.89
H 1.52 -0.76 1.79
C 1.94 -4.06 1.08
C -0.09 -2.16 1.51
C -1.22 -0.19 0.50
H -1.96 5.37 -0.59
C -1.15 -1.10 1.70
C -2.14 3.20 -0.33
H 2.24 2.15 -2.75
C -1.00 1.57 -1.99
H -0.82 1.57 1.56
H -3.08 -1.06 1.88
H -1.87 1.81 -2.61
H 1.57 0.85 -2.04
O -2.40 -1.74 1.91
C 0.59 -4.41 1.01
C -1.03 1.13 0.58
N -0.13 4.32 -0.58
H -2.26 3.37 0.74
H -0.89 -0.50 2.58

Structure: Cc1ccc([C@H](O)/C=C/[C@@]23CCN[C@@H]2[C@@H](N)C3)cc1

19
C5H11BrN2
N 1.41 -1.34 1.60
H -1.75 -1.41 -1.42
C -1.28 -0.70 -0.76
H 1.78 0.39 -0.46
Br -2.90 -0.17 0.41
H -0.13 0.23 -2.26
H -1.66 1.05 -1.93
H 1.50 1.39 0.97
C -0.81 0.56 -1.47
H 0.35 2.33 -1.07
C 0.44 -0.47 0.95
H -0.26 -0.13 1.73
N -0.26 -1.30 -0.02
H -0.79 1.91 0.20
H 2.18 -1.52 0.97
C 1.01 0.74 0.24
H 1.78 -0.89 2.43
H -0.54 -2.18 0.41
C -0.08 1.50 -0.51

Structure: N[C@H]1CCC[C@H](Br)N1